Conformers (computed, gas phase, atoms numbered as in the SMILES, hydrogens last, ±0.4 kJ/mol)

**OC[C@@H]1C[C@@H](O)CC[C@@H]1B(O)O**

conformer	shape	ΔE (kJ/mol)
1	H13-O1-C2-C3 61°; O1-C2-C3-C4 168°; C4-C5-O6-H20 77°; C8-C9-B10-O11 -13°; C9-B10-O11-H26 177°; C2 on C3 equatorial; O6 on C5 axial; B10 on C9 axial; hydrogen bond O12-H···O1 1.93 Å	0.0
2	H13-O1-C2-C3 174°; O1-C2-C3-C4 62°; C4-C5-O6-H20 -66°; C8-C9-B10-O11 171°; C9-B10-O11-H26 -2°; C2 on C3 axial; O6 on C5 equatorial; B10 on C9 equatorial	22.4
3	H13-O1-C2-C3 163°; O1-C2-C3-C4 62°; C4-C5-O6-H20 71°; C8-C9-B10-O11 121°; C9-B10-O11-H26 -178°; C2 on C3 equatorial; O6 on C5 axial; B10 on C9 axial	25.4
4	H13-O1-C2-C3 -56°; O1-C2-C3-C4 -63°; C4-C5-O6-H20 179°; C8-C9-B10-O11 -124°; C9-B10-O11-H26 -179°; C2 on C3 equatorial; O6 on C5 axial; B10 on C9 axial	26.3
5	H13-O1-C2-C3 155°; O1-C2-C3-C4 60°; C4-C5-O6-H20 69°; C8-C9-B10-O11 151°; C9-B10-O11-H26 -176°	34.5

**OC[C@@H]1C[C@H](O)CC[C@@H]1B(O)O**

conformer	shape	ΔE (kJ/mol)
1	H13-O1-C2-C3 64°; O1-C2-C3-C4 -177°; C4-C5-O6-H20 61°; C8-C9-B10-O11 -2°; C9-B10-O11-H26 179°; C2 on C3 axial; O6 on C5 axial; B10 on C9 equatorial	0.0
2	H13-O1-C2-C3 -79°; O1-C2-C3-C4 177°; C4-C5-O6-H20 59°; C8-C9-B10-O11 -19°; C9-B10-O11-H26 177°; C2 on C3 equatorial; O6 on C5 equatorial; B10 on C9 axial; hydrogen bond O1-H···O12 2.12 Å	1.5
3	H13-O1-C2-C3 162°; O1-C2-C3-C4 62°; C4-C5-O6-H20 -172°; C8-C9-B10-O11 -51°; C9-B10-O11-H26 -179°; C2 on C3 equatorial; O6 on C5 equatorial; B10 on C9 axial	7.5
4	H13-O1-C2-C3 -180°; O1-C2-C3-C4 -63°; C4-C5-O6-H20 54°; C8-C9-B10-O11 -55°; C9-B10-O11-H26 179°; C2 on C3 equatorial; O6 on C5 equatorial; B10 on C9 axial	11.3
5	H13-O1-C2-C3 -68°; O1-C2-C3-C4 -61°; C4-C5-O6-H20 53°; C8-C9-B10-O11 127°; C9-B10-O11-H26 180°; C2 on C3 equatorial; O6 on C5 equatorial; B10 on C9 axial	11.7

**O=C1N[C@@H](OC(F)(F)F)[C@@H]1[SiH3]**

conformer	shape	ΔE (kJ/mol)
1	N3-C4-O5-C6 -88°; C4-O5-C6-F7 174°	0.0
2	N3-C4-O5-C6 -169°; C4-O5-C6-F7 64°	3.0
3	N3-C4-O5-C6 30°; C4-O5-C6-F7 -71°	11.3
4	N3-C4-O5-C6 78°; C4-O5-C6-F7 -47°	13.0

**O=C1N[C@@H](OC(F)(F)F)[C@H]1[SiH3]**

conformer	shape	ΔE (kJ/mol)
1	N3-C4-O5-C6 -89°; C4-O5-C6-F7 174°	0.0
2	N3-C4-O5-C6 -146°; C4-O5-C6-F7 -176°	3.8

**COC(=O)CC#COc1ccccc1**

conformer	shape	ΔE (kJ/mol)
1	C1-O2-C3-O4 0°; O2-C3-C5-C6 -179°; C7-O8-C9-C10 -179°	0.0
2	C1-O2-C3-O4 0°; O2-C3-C5-C6 27°; C7-O8-C9-C10 -180°	4.7

**C=C[C@@H](S/C=C/COC)C(=C)C**

conformer	shape	ΔE (kJ/mol)
1	C1-C2-C3-S4 114°; C2-C3-S4-C5 172°; C3-S4-C5-C6 -140°; C5-C6-C7-O8 -118°; C6-C7-O8-C9 70°	0.0
2	C1-C2-C3-S4 119°; C2-C3-S4-C5 72°; C3-S4-C5-C6 -171°; C5-C6-C7-O8 113°; C6-C7-O8-C9 -70°	3.4
3	C1-C2-C3-S4 119°; C2-C3-S4-C5 71°; C3-S4-C5-C6 -145°; C5-C6-C7-O8 -126°; C6-C7-O8-C9 -176°	3.5
4	C1-C2-C3-S4 -139°; C2-C3-S4-C5 -175°; C3-S4-C5-C6 -144°; C5-C6-C7-O8 -126°; C6-C7-O8-C9 -175°	4.2
5	C1-C2-C3-S4 119°; C2-C3-S4-C5 -56°; C3-S4-C5-C6 152°; C5-C6-C7-O8 127°; C6-C7-O8-C9 176°	5.9